## Proton affinities (calculated, isolated molecules, 298.15 K, ±0.019 eV)

### C#CCC=CC=CCO

ion formed: atom, proton affinity (eV)
C#CCC=CC=CC[OH2+]: O, 8.373

### C=Cc1nnc[nH]1

C=Cc1[nH]cn[nH+]1: N, 9.661
C=Cc1n[nH+]c[nH]1: N, 9.616

### CNC(=O)CSC

CNC(=[OH+])CSC: O, 9.351

### COc1csc(C=O)n1

COc1csc(C=O)[nH+]1: N, 9.194
COc1csc(C=[OH+])n1: O, 8.797
C[OH+]c1csc(C=O)n1: O, 7.717

### N#CC(O)(CF)CBr

[NH+]#CC(O)(CF)CBr: N, 8.021
N#CC([OH2+])(CF)CBr: O, 7.432

### CCC(=O)N(C)CO

CCC(=[OH+])N(C)CO: O, 9.315

### Fc1nc(S)cs1

Fc1[nH+]c(S)cs1: N, 8.872
Fc1nc([SH2+])cs1: S, 7.884

### CCOCF

CC[OH+]CF: O, 7.935

### N#CCOC(=O)O

[NH+]#CCOC(=O)O: N, 7.950
N#CCOC(O)=[OH+]: O, 7.837
N#CC[OH+]C(=O)O: O, 6.796
N#CCOC(=O)[OH2+]: O, 6.732